Reaction enthalpies from bond strengths (computed, gas phase, 298.15 K, bond dissociation enthalpies in kJ/mol, machine-learned potential, ±2 kJ/mol)

C=CCSCc1ccccc1 + hydrogen sulfide (S) → thiophenol (Sc1ccccc1) + C=CCSC: ΔH 26.1 kJ/mol
  broken: C-C in C=CCSCc1ccccc1 405.4, S-H in hydrogen sulfide (S) 380.5
  formed: C-S in thiophenol (Sc1ccccc1) 366.4, C-H in C=CCSC 393.4